Isomers (calculated, gas phase, 298.15 K, ±0.2 kcal/mol):

C9H12N2

isomer	ΔH relative to the lowest isomer listed (kcal/mol)
CN(C)[C@@H]1C=C[C@H](C#N)C=C1	0.0
CN(C)[C@@H]1C=C[C@@H](C#N)C=C1	0.1

C11H9F3N4O2

isomer	ΔH relative to the lowest isomer listed (kcal/mol)
Cc1cccc(/N=C\c2conn2)c1NOC(F)(F)F	2.3
Cc1cccc(/N=C/c2conn2)c1NOC(F)(F)F	0.0

C12H15NO

isomer	ΔH relative to the lowest isomer listed (kcal/mol)
C=CC[C@H]1N[C@H]1c1ccc(OC)cc1	2.1
C=CC[C@H]1N[C@@H]1c1ccc(OC)cc1	0.0